## Bond strengths (computed, gas phase, 298.15 K, some bonds left out, from a machine-learned potential, ±0.5 kcal/mol)

### OCCC1NCCN1

bond: radicals formed, bond dissociation enthalpy (kcal/mol)
- C-O: hydroxyl radical ([OH]) + [CH2]CC1NCCN1, 97.2
- C-C: [CH2]O + [CH2]C1NCCN1, 90.1
- C-C: [CH2]CO + [CH]1NCCN1, 87.3
- O-H: [O]CCC1NCCN1 + hydrogen atom ([H]), 108.2
- C-H: O[CH]CC1NCCN1 + hydrogen atom ([H]), 93.1
- C-H: OC[CH]C1NCCN1 + hydrogen atom ([H]), 101.1
- C-H: OCC[C]1NCCN1 + hydrogen atom ([H]), 91.4
- N-H: OCCC1[N]CCN1 + hydrogen atom ([H]), 92.1

### OCCN1CCCC1

- C-O: hydroxyl radical ([OH]) + [CH2]CN1CCCC1, 96.3
- C-C: [CH2]O + [CH2]N1CCCC1, 81.2
- C-N: [CH2]CO + C1CC[N]C1, 80.4
- O-H: [O]CCN1CCCC1 + hydrogen atom ([H]), 105.3
- C-H: O[CH]CN1CCCC1 + hydrogen atom ([H]), 93.8
- C-H: OC[CH]N1CCCC1 + hydrogen atom ([H]), 93.8
- C-H: OCCN1[CH]CCC1 + hydrogen atom ([H]), 91.7
- C-H: OCCN1C[CH]CC1 + hydrogen atom ([H]), 97.5

### OCCN1CCCN1

- C-O: hydroxyl radical ([OH]) + [CH2]CN1CCCN1, 97.3
- C-C: [CH2]O + [CH2]N1CCCN1, 82.8
- C-N: [CH2]CO + C1C[N]NC1, 65.9
- O-H: [O]CCN1CCCN1 + hydrogen atom ([H]), 107.5
- C-H: O[CH]CN1CCCN1 + hydrogen atom ([H]), 94.1
- C-H: OC[CH]N1CCCN1 + hydrogen atom ([H]), 94.2
- C-H: OCCN1[CH]CCN1 + hydrogen atom ([H]), 92.5
- C-H: OCCN1C[CH]CN1 + hydrogen atom ([H]), 98.7
- C-H: OCCN1CC[CH]N1 + hydrogen atom ([H]), 94.8
- N-H: OCCN1CCC[N]1 + hydrogen atom ([H]), 74.5

### OCCN1CCCNC1

- C-O: hydroxyl radical ([OH]) + [CH2]CN1CCCNC1, 96.0
- C-C: [CH2]O + [CH2]N1CCCNC1, 80.6
- C-N: [CH2]CO + C1C[N]CNC1, 84.0
- O-H: [O]CCN1CCCNC1 + hydrogen atom ([H]), 105.7
- C-H: O[CH]CN1CCCNC1 + hydrogen atom ([H]), 93.5
- C-H: OC[CH]N1CCCNC1 + hydrogen atom ([H]), 94.1
- C-H: OCCN1[CH]CCNC1 + hydrogen atom ([H]), 94.5
- C-H: OCCN1C[CH]CNC1 + hydrogen atom ([H]), 100.7
- N-H: OCCN1CCC[N]C1 + hydrogen atom ([H]), 98.0
- C-H: OCCN1[CH]NCCC1 + hydrogen atom ([H]), 93.1

### OCCN1CCCOC1

- C-O: hydroxyl radical ([OH]) + [CH2]CN1CCCOC1, 96.1
- C-C: [CH2]O + [CH2]N1CCCOC1, 80.7
- C-N: [CH2]CO + C1C[N]COC1, 84.0
- O-H: [O]CCN1CCCOC1 + hydrogen atom ([H]), 105.9
- C-H: O[CH]CN1CCCOC1 + hydrogen atom ([H]), 93.4
- C-H: OC[CH]N1CCCOC1 + hydrogen atom ([H]), 92.4
- C-H: OCCN1[CH]CCOC1 + hydrogen atom ([H]), 93.0
- C-H: OCCN1C[CH]COC1 + hydrogen atom ([H]), 101.6
- C-H: OCCN1CC[CH]OC1 + hydrogen atom ([H]), 96.5
- C-H: OCCN1[CH]OCCC1 + hydrogen atom ([H]), 92.5

### OCCNNC1CCC1

- C-O: hydroxyl radical ([OH]) + [CH2]CNNC1CCC1, 97.1
- C-C: [CH2]O + [CH2]NNC1CCC1, 82.4
- C-N: [CH2]CO + [NH]NC1CCC1, 67.4
- N-N: [NH]CCO + [NH]C1CCC1, 62.8
- C-N: [NH]NCCO + [CH]1CCC1, 67.5
- O-H: [O]CCNNC1CCC1 + hydrogen atom ([H]), 106.4
- C-H: O[CH]CNNC1CCC1 + hydrogen atom ([H]), 93.9
- C-H: OC[CH]NNC1CCC1 + hydrogen atom ([H]), 94.2
- N-H: OCC[N]NC1CCC1 + hydrogen atom ([H]), 78.1
- N-H: OCCN[N]C1CCC1 + hydrogen atom ([H]), 78.9
- C-H: OCCNN[C]1CCC1 + hydrogen atom ([H]), 93.9
- C-H: OCCNNC1[CH]CC1 + hydrogen atom ([H]), 100.8
- C-H: OCCNNC1C[CH]C1 + hydrogen atom ([H]), 100.3